## Heats of reaction (calculated, isolated molecules, 298.15 K, from a machine-learned potential, ±3 kJ/mol)

| reaction | type | ΔH (kJ/mol) |
| --- | --- | --- |
| OCC1CCCCC1CO -> O=CC1CCCCC1CO + hydrogen ([H][H]) | loss of hydrogen from the alcohol | 73 |
| OCC1CCCCC1Cc1ccccc1 -> C=C1CCCCC1Cc1ccccc1 + water (O) | loss of water | 28 |